## Bond dissociation enthalpy by substituent (computed, isolated molecules, 298.15 K, machine-learned potential, ±2 kJ/mol)

substituent      molecule                          product                                   bond dissociation enthalpy (kJ/mol)
H                CS(=O)(=O)c1ccccn1                CS(=O)(=O)c1[c]cccn1 + [H]                484.8
aminomethyl      CS(=O)(=O)c1cccc(CN)n1            CS(=O)(=O)c1[c]ccc(CN)n1 + [H]            485.7
isopropyl        CC(C)c1cccc(S(C)(=O)=O)n1         CC(C)c1cc[c]c(S(C)(=O)=O)n1 + [H]         486.0
benzyl           CS(=O)(=O)c1cccc(Cc2ccccc2)n1     CS(=O)(=O)c1[c]ccc(Cc2ccccc2)n1 + [H]     486.0
methoxycarbonyl  COC(=O)c1cccc(S(C)(=O)=O)n1       COC(=O)c1cc[c]c(S(C)(=O)=O)n1 + [H]       486.0
ethyl            CCc1cccc(S(C)(=O)=O)n1            CCc1cc[c]c(S(C)(=O)=O)n1 + [H]            486.1
tert-butyl       CC(C)(C)c1cccc(S(C)(=O)=O)n1      CC(C)(C)c1cc[c]c(S(C)(=O)=O)n1 + [H]      486.2
methyl           Cc1cccc(S(C)(=O)=O)n1             Cc1cc[c]c(S(C)(=O)=O)n1 + [H]             486.2
acetyl           CC(=O)c1cccc(S(C)(=O)=O)n1        CC(=O)c1cc[c]c(S(C)(=O)=O)n1 + [H]        486.2
formyl           CS(=O)(=O)c1cccc(C=O)n1           CS(=O)(=O)c1[c]ccc(C=O)n1 + [H]           486.4
ethynyl          C#Cc1cccc(S(C)(=O)=O)n1           C#Cc1cc[c]c(S(C)(=O)=O)n1 + [H]           486.5
vinyl            C=Cc1cccc(S(C)(=O)=O)n1           C=Cc1cc[c]c(S(C)(=O)=O)n1 + [H]           486.7
phenyl           CS(=O)(=O)c1cccc(-c2ccccc2)n1     CS(=O)(=O)c1[c]ccc(-c2ccccc2)n1 + [H]     486.8
carbamoyl        CS(=O)(=O)c1cccc(C(N)=O)n1        CS(=O)(=O)c1[c]ccc(C(N)=O)n1 + [H]        486.8
cyclopropyl      CS(=O)(=O)c1cccc(C2CC2)n1         CS(=O)(=O)c1[c]ccc(C2CC2)n1 + [H]         487.0
trifluoromethyl  CS(=O)(=O)c1cccc(C(F)(F)F)n1      CS(=O)(=O)c1[c]ccc(C(F)(F)F)n1 + [H]      487.5
methylsulfonyl   CS(=O)(=O)c1cccc(S(C)(=O)=O)n1    CS(=O)(=O)c1[c]ccc(S(C)(=O)=O)n1 + [H]    487.5
cyano            CS(=O)(=O)c1cccc(C#N)n1           CS(=O)(=O)c1[c]ccc(C#N)n1 + [H]           487.5
hydroxymethyl    CS(=O)(=O)c1cccc(CO)n1            CS(=O)(=O)c1[c]ccc(CO)n1 + [H]            487.9
methylthio       CSc1cccc(S(C)(=O)=O)n1            CSc1cc[c]c(S(C)(=O)=O)n1 + [H]            488.1
carboxy          CS(=O)(=O)c1cccc(C(=O)O)n1        CS(=O)(=O)c1[c]ccc(C(=O)O)n1 + [H]        488.1
bromo            CS(=O)(=O)c1cccc(Br)n1            CS(=O)(=O)c1[c]ccc(Br)n1 + [H]            488.3
mercapto         CS(=O)(=O)c1cccc(S)n1             CS(=O)(=O)c1[c]ccc(S)n1 + [H]             488.4
chloro           CS(=O)(=O)c1cccc(Cl)n1            CS(=O)(=O)c1[c]ccc(Cl)n1 + [H]            488.9
acetamido        CC(=O)Nc1cccc(S(C)(=O)=O)n1       CC(=O)Nc1cc[c]c(S(C)(=O)=O)n1 + [H]       489.1
acetoxy          CC(=O)Oc1cccc(S(C)(=O)=O)n1       CC(=O)Oc1cc[c]c(S(C)(=O)=O)n1 + [H]       489.1
nitro            CS(=O)(=O)c1cccc([N+](=O)[O-])n1  CS(=O)(=O)c1[c]ccc([N+](=O)[O-])n1 + [H]  489.2
amino            CS(=O)(=O)c1cccc(N)n1             CS(=O)(=O)c1[c]ccc(N)n1 + [H]             489.9
dimethylamino    CN(C)c1cccc(S(C)(=O)=O)n1         CN(C)c1cc[c]c(S(C)(=O)=O)n1 + [H]         490.0
methoxy          COc1cccc(S(C)(=O)=O)n1            COc1cc[c]c(S(C)(=O)=O)n1 + [H]            490.0
hydroxy          CS(=O)(=O)c1cccc(O)n1             CS(=O)(=O)c1[c]ccc(O)n1 + [H]             490.6
fluoro           CS(=O)(=O)c1cccc(F)n1             CS(=O)(=O)c1[c]ccc(F)n1 + [H]             490.7

substituent      molecule                       product                                bond dissociation enthalpy (kJ/mol)
tert-butyl       CC(=O)Nc1ccc(C(C)(C)C)nc1      CC(=O)Nc1[c]nc(C(C)(C)C)cc1 + [H]      439.2
vinyl            C=Cc1ccc(NC(C)=O)cn1           C=Cc1ccc(NC(C)=O)[c]n1 + [H]           440.3
isopropyl        CC(=O)Nc1ccc(C(C)C)nc1         CC(=O)Nc1[c]nc(C(C)C)cc1 + [H]         440.5
dimethylamino    CC(=O)Nc1ccc(N(C)C)nc1         CC(=O)Nc1[c]nc(N(C)C)cc1 + [H]         440.7
ethyl            CCc1ccc(NC(C)=O)cn1            CCc1ccc(NC(C)=O)[c]n1 + [H]            440.8
phenyl           CC(=O)Nc1ccc(-c2ccccc2)nc1     CC(=O)Nc1[c]nc(-c2ccccc2)cc1 + [H]     440.9
aminomethyl      CC(=O)Nc1ccc(CN)nc1            CC(=O)Nc1[c]nc(CN)cc1 + [H]            441.9
benzyl           CC(=O)Nc1ccc(Cc2ccccc2)nc1     CC(=O)Nc1[c]nc(Cc2ccccc2)cc1 + [H]     442.4
H                CC(=O)Nc1cccnc1                CC(=O)Nc1[c]nccc1 + [H]                442.5
ethynyl          C#Cc1ccc(NC(C)=O)cn1           C#Cc1ccc(NC(C)=O)[c]n1 + [H]           442.7
methoxycarbonyl  COC(=O)c1ccc(NC(C)=O)cn1       COC(=O)c1ccc(NC(C)=O)[c]n1 + [H]       442.8
cyclopropyl      CC(=O)Nc1ccc(C2CC2)nc1         CC(=O)Nc1[c]nc(C2CC2)cc1 + [H]         444.1
acetyl           CC(=O)Nc1ccc(C(C)=O)nc1        CC(=O)Nc1[c]nc(C(C)=O)cc1 + [H]        444.2
amino            CC(=O)Nc1ccc(N)nc1             CC(=O)Nc1[c]nc(N)cc1 + [H]             445.1
methylthio       CSc1ccc(NC(C)=O)cn1            CSc1ccc(NC(C)=O)[c]n1 + [H]            445.4
formyl           CC(=O)Nc1ccc(C=O)nc1           CC(=O)Nc1[c]nc(C=O)cc1 + [H]           445.6
mercapto         CC(=O)Nc1ccc(S)nc1             CC(=O)Nc1[c]nc(S)cc1 + [H]             446.2
cyano            CC(=O)Nc1ccc(C#N)nc1           CC(=O)Nc1[c]nc(C#N)cc1 + [H]           446.4
trifluoromethyl  CC(=O)Nc1ccc(C(F)(F)F)nc1      CC(=O)Nc1[c]nc(C(F)(F)F)cc1 + [H]      446.5
carbamoyl        CC(=O)Nc1ccc(C(N)=O)nc1        CC(=O)Nc1[c]nc(C(N)=O)cc1 + [H]        446.6
acetamido        CC(=O)Nc1ccc(NC(C)=O)nc1       CC(=O)Nc1[c]nc(NC(C)=O)cc1 + [H]       447.1
methoxy          COc1ccc(NC(C)=O)cn1            COc1ccc(NC(C)=O)[c]n1 + [H]            447.6
chloro           CC(=O)Nc1ccc(Cl)nc1            CC(=O)Nc1[c]nc(Cl)cc1 + [H]            447.7
bromo            CC(=O)Nc1ccc(Br)nc1            CC(=O)Nc1[c]nc(Br)cc1 + [H]            447.7
acetoxy          CC(=O)Nc1ccc(OC(C)=O)nc1       CC(=O)Nc1[c]nc(OC(C)=O)cc1 + [H]       447.9
methylsulfonyl   CC(=O)Nc1ccc(S(C)(=O)=O)nc1    CC(=O)Nc1[c]nc(S(C)(=O)=O)cc1 + [H]    448.2
hydroxymethyl    CC(=O)Nc1ccc(CO)nc1            CC(=O)Nc1[c]nc(CO)cc1 + [H]            448.7
nitro            CC(=O)Nc1ccc([N+](=O)[O-])nc1  CC(=O)Nc1[c]nc([N+](=O)[O-])cc1 + [H]  449.2
hydroxy          CC(=O)Nc1ccc(O)nc1             CC(=O)Nc1[c]nc(O)cc1 + [H]             450.0
fluoro           CC(=O)Nc1ccc(F)nc1             CC(=O)Nc1[c]nc(F)cc1 + [H]             450.3
carboxy          CC(=O)Nc1ccc(C(=O)O)nc1        CC(=O)Nc1[c]nc(C(=O)O)cc1 + [H]        451.1

substituent      molecule             product                       bond dissociation enthalpy (kJ/mol)
vinyl            C=CCCC(C)O           C=C[CH]CC(C)O + [H]           351.7
phenyl           CC(O)CCc1ccccc1      CC(O)C[CH]c1ccccc1 + [H]      368.0
ethynyl          C#CCCC(C)O           C#C[CH]CC(C)O + [H]           372.8
formyl           CC(O)CCC=O           CC(O)C[CH]C=O + [H]           378.4
acetyl           CC(=O)CCC(C)O        CC(=O)[CH]CC(C)O + [H]        381.1
amino            CC(O)CCN             CC(O)C[CH]N + [H]             387.2
methylthio       CSCCC(C)O            CS[CH]CC(C)O + [H]            387.4
mercapto         CC(O)CCS             CC(O)C[CH]S + [H]             388.4
dimethylamino    CC(O)CCN(C)C         CC(O)C[CH]N(C)C + [H]         389.8
hydroxy          CC(O)CCO             CC(O)C[CH]O + [H]             390.9
cyano            CC(O)CCC#N           CC(O)C[CH]C#N + [H]           391.6
carboxy          CC(O)CCC(=O)O        CC(O)C[CH]C(=O)O + [H]        393.1
carbamoyl        CC(O)CCC(N)=O        CC(O)C[CH]C(N)=O + [H]        394.2
acetamido        CC(=O)NCCC(C)O       CC(=O)N[CH]CC(C)O + [H]       397.4
methoxycarbonyl  COC(=O)CCC(C)O       COC(=O)[CH]CC(C)O + [H]       397.7
methoxy          COCCC(C)O            CO[CH]CC(C)O + [H]            399.8
nitro            CC(O)CC[N+](=O)[O-]  CC(O)C[CH][N+](=O)[O-] + [H]  404.8
cyclopropyl      CC(O)CCC1CC1         CC(O)C[CH]C1CC1 + [H]         405.9
chloro           CC(O)CCCl            CC(O)C[CH]Cl + [H]            407.9
methyl           CCCC(C)O             C[CH]CC(C)O + [H]             409.2
ethyl            CCCCC(C)O            CC[CH]CC(C)O + [H]            410.1
isopropyl        CC(C)CCC(C)O         CC(C)[CH]CC(C)O + [H]         411.9
bromo            CC(O)CCBr            CC(O)C[CH]Br + [H]            412.8
benzyl           CC(O)CCCc1ccccc1     CC(O)C[CH]Cc1ccccc1 + [H]     413.0
aminomethyl      CC(O)CCCN            CC(O)C[CH]CN + [H]            413.3
hydroxymethyl    CC(O)CCCO            CC(O)C[CH]CO + [H]            414.2
methylsulfonyl   CC(O)CCS(C)(=O)=O    CC(O)C[CH]S(C)(=O)=O + [H]    415.4
tert-butyl       CC(O)CCC(C)(C)C      CC(O)C[CH]C(C)(C)C + [H]      416.0
fluoro           CC(O)CCF             CC(O)C[CH]F + [H]             417.7
acetoxy          CC(=O)OCCC(C)O       CC(=O)O[CH]CC(C)O + [H]       420.3
H                CCC(C)O              [CH2]CC(C)O + [H]             421.3
trifluoromethyl  CC(O)CCC(F)(F)F      CC(O)C[CH]C(F)(F)F + [H]      428.6